Bonds broken and formed (computed, gas phase, 298.15 K, bond dissociation enthalpies in kJ/mol, machine-learned potential, ±2 kJ/mol)

Nc1nc(=O)[nH]cc1CC(=O)O + N -> NCc1c[nH]c(=O)nc1N + O=CO: ΔH 56 kJ/mol
  broken: C-C in Nc1nc(=O)[nH]cc1CC(=O)O 340, N-H in N 449
  formed: C-N in NCc1c[nH]c(=O)nc1N 321, C-H in O=CO 412